Proton affinities, calculated (gas phase, 298.15 K, machine-learned potential, ±0.5 kcal/mol):

CC(=O)Nc1ccoc1

ion formed: atom | proton affinity (kcal/mol)
- CC(=[OH+])Nc1ccoc1: O | 209.9

Oc1cscc1O

- Oc1cscc1[OH2+]: O | 177.4

CCc1cc(F)n[nH]1

- CCc1cc(F)[nH+][nH]1: N | 212.1